**Geometry of CC(=O)Oc1c[nH]c2cc(C(C)(C)C)ccc12, C14H17NO2 (calculated, isolated molecules, Å, at the energy minimum)**

34
C14H17NO2
C 1.64 -4.05 2.35
C -1.95 2.41 -2.40
C -1.01 0.06 -1.09
H -2.37 3.02 0.23
C 0.95 0.13 0.95
H 0.02 4.25 -2.37
H 1.70 0.17 1.73
H -1.81 4.45 -0.65
H -0.39 -4.30 0.19
C 0.51 1.28 0.33
O 1.02 -4.97 1.91
C -1.50 3.49 -0.22
H 0.76 2.68 -2.71
H -1.76 0.01 -1.87
H -0.78 3.70 0.57
N -0.94 -2.41 -0.67
C 2.69 -4.12 3.42
H 2.49 -3.38 4.19
C -0.24 -3.24 0.19
H 1.09 3.50 -1.19
C 0.40 -1.10 0.55
H 3.66 -3.90 2.98
C -0.47 1.27 -0.69
H -2.22 3.38 -2.81
C 0.32 3.30 -1.93
C -0.90 2.60 -1.31
H -1.57 1.80 -3.22
H -1.62 -2.73 -1.33
H 2.69 -5.12 3.84
H 0.93 2.23 0.64
H -2.85 1.95 -2.01
C -0.57 -1.11 -0.47
C 0.59 -2.46 0.94
O 1.49 -2.77 1.93

Rotational constants (GHz): 1.368, 0.210, 0.190